# Calculated isomers (isolated molecules, 298.15 K)

## C4H7ClO5S (±2 kJ/mol)

isomer	enthalpy above the lowest of these (kJ/mol)
CS(=O)(=O)[C@H](O)C(=O)OCCl	3
CS(=O)(=O)COC(=O)[C@H](O)Cl	0

## C16H22BrN3O2 (±1.3 kJ/mol)

isomer	enthalpy above the lowest of these (kJ/mol)
CN(C)[C@H]1[C@H]2CC[C@H](Cc3ccc(Br)c([N+](=O)[O-])c3CN)[C@H]21	0
CN(C)[C@H]1[C@H]2CC[C@@H](Cc3ccc(Br)c([N+](=O)[O-])c3CN)[C@H]21	2

## C6H10N2S (±0.8 kJ/mol)

isomer	enthalpy above the lowest of these (kJ/mol)
N#C[C@H]1CCC[C@@H](S)N1	0
N#C[C@H]1CCC[C@H](S)N1	0

## C15H20N4O2 (±1.3 kJ/mol)

isomer	enthalpy above the lowest of these (kJ/mol)
C=C(C(N)=O)[C@H]1C[C@H]2NCOC[C@]21NCc1ccccn1	0
C=C(C(N)=O)[C@H]1C[C@@H]2NCOC[C@@]21NCc1ccccn1	1
C=C(C(N)=O)[C@H]1C[C@H]2NCOC[C@@]21NCc1ccccn1	56
C=C(C(N)=O)[C@H]1C[C@@H]2NCOC[C@]21NCc1ccccn1	52

## C4H3BrN2O4 (±2 kJ/mol)

isomer	enthalpy above the lowest of these (kJ/mol)
O=C(O)OCc1noc(Br)n1	0
O=C1NC(=O)[C@H]([N+](=O)[O-])[C@H]1Br	113

## C8H12OSi (±0.8 kJ/mol)

isomer	enthalpy above the lowest of these (kJ/mol)
[SiH3]/C=C/C=C/C=C/[C@H]1CO1	0
[SiH3]/C=C/C=C\C=C/[C@H]1CO1	19
[SiH3]\C=C/C=C/C=C/[C@H]1CO1	6
[SiH3]/C=C/C=C\C=C\[C@H]1CO1	7